## Bond strengths (computed, gas phase, 298.15 K, from a machine-learned potential, ±0.5 kcal/mol)

### O=[N+]([O-])C1COC(O)C1

| bond | radicals formed | bond dissociation enthalpy (kcal/mol) |
| --- | --- | --- |
| C-O | O=[N+]([O-])C1C[CH]OC1 + [OH] (hydroxyl radical) | 99.5 |
| C-H | O=[N+]([O-])[C]1COC(O)C1 + [H] (hydrogen atom) | 94.8 |
| C-H | O=[N+]([O-])C1[CH]OC(O)C1 + [H] (hydrogen atom) | 92.1 |
| C-H | O=[N+]([O-])C1CO[C](O)C1 + [H] (hydrogen atom) | 98.3 |
| O-H | [O]C1CC([N+](=O)[O-])CO1 + [H] (hydrogen atom) | 106.9 |
| C-H | O=[N+]([O-])C1[CH]C(O)OC1 + [H] (hydrogen atom) | 100.9 |
| C-N | O=[N+][O-] + OC1C[CH]CO1 | 59.8 |

### O=[N+]([O-])C1COC(c2ccccc2)C1

| bond | radicals formed | bond dissociation enthalpy (kcal/mol) |
| --- | --- | --- |
| C-C | O=[N+]([O-])C1C[CH]OC1 + [c]1ccccc1 (phenyl radical) | 99.4 |
| C-H | O=[N+]([O-])[C]1COC(c2ccccc2)C1 + [H] (hydrogen atom) | 94.9 |
| C-H | O=[N+]([O-])C1[CH]OC(c2ccccc2)C1 + [H] (hydrogen atom) | 92.1 |
| C-H | O=[N+]([O-])C1CO[C](c2ccccc2)C1 + [H] (hydrogen atom) | 83.4 |
| C-H | O=[N+]([O-])C1COC(c2[c]cccc2)C1 + [H] (hydrogen atom) | 113.1 |
| C-H | O=[N+]([O-])C1COC(c2c[c]ccc2)C1 + [H] (hydrogen atom) | 112.6 |
| C-H | O=[N+]([O-])C1COC(c2cc[c]cc2)C1 + [H] (hydrogen atom) | 113.0 |
| C-H | O=[N+]([O-])C1[CH]C(c2ccccc2)OC1 + [H] (hydrogen atom) | 99.5 |
| C-N | O=[N+][O-] + [CH]1COC(c2ccccc2)C1 | 60.2 |

### O=[N+]([O-])NC1CC(S)CO1

| bond | radicals formed | bond dissociation enthalpy (kcal/mol) |
| --- | --- | --- |
| C-N | [NH][N+](=O)[O-] + SC1C[CH]OC1 | 89.0 |
| C-S | O=[N+]([O-])NC1C[CH]CO1 + [SH] (sulfanyl radical) | 72.1 |
| N-H | O=[N+]([O-])[N]C1CC(S)CO1 + [H] (hydrogen atom) | 101.5 |
| C-H | O=[N+]([O-])N[C]1CC(S)CO1 + [H] (hydrogen atom) | 93.0 |
| C-H | O=[N+]([O-])NC1[CH]C(S)CO1 + [H] (hydrogen atom) | 98.8 |
| C-H | O=[N+]([O-])NC1C[C](S)CO1 + [H] (hydrogen atom) | 92.8 |
| S-H | O=[N+]([O-])NC1CC([S])CO1 + [H] (hydrogen atom) | 86.8 |
| C-H | O=[N+]([O-])NC1CC(S)[CH]O1 + [H] (hydrogen atom) | 93.2 |
| N-N | O=[N+][O-] + [NH]C1CC(S)CO1 | 49.4 |

### O=[N+]([O-])NC1CCCO1

| bond | radicals formed | bond dissociation enthalpy (kcal/mol) |
| --- | --- | --- |
| C-N | [NH][N+](=O)[O-] + [CH]1CCCO1 | 90.1 |
| N-H | O=[N+]([O-])[N]C1CCCO1 + [H] (hydrogen atom) | 101.7 |
| C-H | O=[N+]([O-])N[C]1CCCO1 + [H] (hydrogen atom) | 93.4 |
| C-H | O=[N+]([O-])NC1[CH]CCO1 + [H] (hydrogen atom) | 99.1 |
| C-H | O=[N+]([O-])NC1C[CH]CO1 + [H] (hydrogen atom) | 98.6 |
| C-H | O=[N+]([O-])NC1CC[CH]O1 + [H] (hydrogen atom) | 95.0 |
| N-N | O=[N+][O-] + [NH]C1CCCO1 | 50.2 |